## Bond strengths, computed (gas phase, 298.15 K, some bonds left out, ±0.02 eV)

### CSC1COC(C#N)C1

bond: radicals formed | bond dissociation enthalpy (eV)
C-S: [CH3] + N#CC1CC([S])CO1 | 3.238
C-S: C[S] + N#CC1C[CH]CO1 | 3.056
C-C: CSC1C[CH]OC1 + [C]#N | 4.873
C-H: [CH2]SC1COC(C#N)C1 + [H] | 4.064
C-H: CS[C]1COC(C#N)C1 + [H] | 3.979
C-H: CSC1[CH]OC(C#N)C1 + [H] | 4.060
C-H: CSC1CO[C](C#N)C1 + [H] | 3.690
C-H: CSC1[CH]C(C#N)OC1 + [H] | 4.262

### c1nncc2c1CC2

C-H: [c]1nncc2c1CC2 + [H] | 4.692
C-H: [CH]1Cc2cnncc21 + [H] | 4.075

### CS(=O)C=CC=C=O

C-S: [CH3] + O=C=CC=C[S]=O | 2.137
C-S: C[S]=O + [CH]=CC=C=O | 2.881
C-C: [CH]=CS(C)=O + [CH]=C=O | 4.663
C-H: [CH2]S(=O)C=CC=C=O + [H] | 4.440
C-H: CS(=O)[C]=CC=C=O + [H] | 4.797
C-H: CS(=O)C=[C]C=C=O + [H] | 4.524
C-H: CS(=O)C=C[C]=C=O + [H] | 4.250

### O=C(O)CCCC1CC1

C-O: O=[C]CCCC1CC1 + [OH] | 4.749
C-C: O=[C]O + [CH2]CCC1CC1 | 4.051
C-C: [CH2]C(=O)O + [CH2]CC1CC1 | 3.744
C-C: [CH2]CC(=O)O + [CH2]C1CC1 | 3.765
C-C: [CH2]CCC(=O)O + [CH]1CC1 | 4.279
O-H: [O]C(=O)CCCC1CC1 + [H] | 4.745
C-H: O=C(O)[CH]CCC1CC1 + [H] | 4.068
C-H: O=C(O)C[CH]CC1CC1 + [H] | 4.335
C-H: O=C(O)CC[CH]C1CC1 + [H] | 4.219
C-H: O=C(O)CCC[C]1CC1 + [H] | 4.609
C-H: O=C(O)CCCC1[CH]C1 + [H] | 4.721

### CCC(F)C1CO1

C-C: [CH3] + [CH2]C(F)C1CO1 | 3.963
C-C: [CH2]C + F[CH]C1CO1 | 3.912
C-F: CC[CH]C1CO1 + [F] | 4.847
C-C: CC[CH]F + [CH]1CO1 | 4.198
C-H: [CH2]CC(F)C1CO1 + [H] | 4.426
C-H: C[CH]C(F)C1CO1 + [H] | 4.349
C-H: CC[C](F)C1CO1 + [H] | 4.214
C-H: CCC(F)[C]1CO1 + [H] | 4.473
C-H: CCC(F)C1[CH]O1 + [H] | 4.505

### O=NCCCC(=O)O

C-N: [N]=O + [CH2]CCC(=O)O | 1.737
C-C: [CH2]N=O + [CH2]CC(=O)O | 2.608
C-C: [CH2]CN=O + [CH2]C(=O)O | 3.680
C-C: [CH2]CCN=O + O=[C]O | 4.039
C-O: O=[C]CCCN=O + [OH] | 4.770
C-H: O=N[CH]CCC(=O)O + [H] | 3.040
C-H: O=NCC[CH]C(=O)O + [H] | 4.109
O-H: [O]C(=O)CCCN=O + [H] | 4.792

### C=CCNC(=O)OCN

C-C: [CH]=C + [CH2]NC(=O)OCN | 3.992
C-N: [CH2]C=C + [NH]C(=O)OCN | 3.455
C-N: C=CC[NH] + NCO[C]=O | 4.356
C-O: C=CCN[C]=O + NC[O] | 4.269
C-O: C=CCNC([O])=O + [CH2]N | 3.775
C-N: [CH2]OC(=O)NCC=C + [NH2] | 3.914
C-H: [CH]=CCNC(=O)OCN + [H] | 4.837
C-H: C=[C]CNC(=O)OCN + [H] | 4.728
C-H: C=C[CH]NC(=O)OCN + [H] | 3.428
N-H: C=CC[N]C(=O)OCN + [H] | 4.664
C-H: C=CCNC(=O)O[CH]N + [H] | 4.213
N-H: C=CCNC(=O)OC[NH] + [H] | 4.491

### C=CC(CN)OC=N

C-C: [CH]=C + N=CO[CH]CN | 4.280
C-C: C=C[CH]OC=N + [CH2]N | 2.920
C-N: [CH2]C(C=C)OC=N + [NH2] | 3.783
C-O: C=C[CH]CN + N=C[O] | 2.988
C-O: C=CC([O])CN + [CH]=N | 4.224
C-H: [CH]=CC(CN)OC=N + [H] | 4.833
C-H: C=[C]C(CN)OC=N + [H] | 4.739
C-H: C=C[C](CN)OC=N + [H] | 3.700
C-H: C=CC([CH]N)OC=N + [H] | 4.005
N-H: C=CC(C[NH])OC=N + [H] | 4.364
C-H: C=CC(CN)O[C]=N + [H] | 4.343
N-H: C=CC(CN)OC=[N] + [H] | 4.260